Geometry (computed, isolated molecules, Å, at the energy minimum):

CC(=O)C(=O)CCC#N, C6H7NO2

Rotational constants (GHz): 4.382, 0.740, 0.641

16
C6H7NO2
C -0.2303 0.3150 0.9495
C 0.7831 0.6996 -1.3961
H -0.8151 1.2296 0.8406
C 1.0868 0.1476 -2.7532
H 0.7129 0.6304 1.3979
C -0.9493 -0.7114 1.8158
H 1.7051 -0.7440 -2.6573
O 1.0709 1.8149 -1.0262
H 0.1640 -0.1663 -3.2389
H 1.5941 0.9020 -3.3446
C -1.2313 -0.1755 3.1463
H -1.8867 -1.0123 1.3512
C 0.0521 -0.2363 -0.4211
H -0.3471 -1.6123 1.9191
O -0.2647 -1.3492 -0.7749
N -1.4445 0.2682 4.1920

CP(C)C[C@H](O)[C@H](O)[S@](C)=O, C6H15O3PS

Rotational constants (GHz): 1.605, 0.427, 0.407

26
C6H15O3PS
H 1.2747 -1.4176 2.4775
H -2.0350 -1.2072 -3.9720
H 3.3609 1.0682 0.3036
H 0.4504 1.7592 -0.0844
C -2.3831 -0.6852 -3.0848
H -3.1162 -1.2723 -2.5402
O -0.5367 -1.8094 -1.5689
H -2.7868 0.2896 -3.3548
S -0.9489 -0.4495 -2.0474
H -2.0038 1.3630 -0.9093
O -3.0365 -0.2907 -0.3344
C 3.0152 1.6505 1.1595
H -0.5918 -1.6491 0.3374
O -0.9150 -1.1012 1.0739
P 1.5016 0.9298 1.9117
H 2.8225 2.6741 0.8405
C -1.8228 0.3271 -0.6157
C 0.5131 0.7589 0.3556
C 2.0941 -0.7924 2.1318
H -1.3627 0.8310 1.3932
H 2.8806 -0.7983 2.8863
H 1.0436 0.1172 -0.3543
H 2.4911 -1.2043 1.2022
H -2.8208 -1.0065 0.2805
H 3.8065 1.6765 1.9079
C -0.8938 0.2388 0.6047

CP(C)C[C@H](O)[C@H](O)[S@@](C)=O, C6H15O3PS

Rotational constants (GHz): 1.910, 0.362, 0.353

26
C6H15O3PS
H 1.8100 -2.2970 1.4854
C -0.2484 -0.4435 1.8699
H 1.1887 -3.8624 2.0739
H 0.2049 1.6013 0.1419
C -0.3684 -0.4625 0.3626
H -1.1403 2.8993 -3.3684
C -1.1670 2.6831 -2.3013
H 1.1387 1.0917 -3.5486
H 1.1354 -0.1818 3.1355
P -0.7388 0.9236 -2.0251
O 0.4993 -1.8125 3.9209
H 1.5681 1.7604 -1.9598
C 1.0396 0.9553 -2.4724
H -1.1300 0.0361 2.3114
O -1.4458 -1.3340 0.0641
C 0.9294 -2.9286 1.5819
H -2.1777 2.8733 -1.9436
H -1.5435 1.3168 0.2205
H -1.6966 -1.1860 -0.8545
H 0.5720 -0.8563 -0.0402
S -0.2532 -2.1212 2.6614
H 0.4572 -3.1241 0.6218
C -0.6006 0.9391 -0.1839
O 0.9361 0.1753 2.2472
H -0.4743 3.3498 -1.7860
H 1.5055 0.0049 -2.2146

CP(C)C[C@H](O)[C@@H](O)[S@](C)=O, C6H15O3PS

Rotational constants (GHz): 1.317, 0.494, 0.479

26
C6H15O3PS
O 0.3123 2.8043 1.1524
H -1.3709 -0.1712 -1.1444
C 0.5209 -2.9986 -0.6797
H 0.2661 2.0672 -1.6962
H 1.4018 -0.1287 -1.4637
C -1.6647 3.4138 -0.5061
P -0.4485 -1.7704 0.2725
O -1.1224 0.5988 -1.6831
H 0.5403 0.0838 1.4612
C -0.4828 -2.5715 1.9159
O 2.1905 1.3154 -0.3052
H -0.0705 -3.9040 -0.8092
H -0.9332 -1.8961 2.6413
H -0.9093 4.0353 -0.9831
C 1.1092 0.4530 -0.5859
H 1.4541 -3.2506 -0.1736
H 0.7471 -2.6041 -1.6694
H 1.8751 1.9479 0.3590
H -2.2591 4.0022 0.1872
C 0.8469 -0.4953 0.5858
H -1.0907 -3.4739 1.8686
H 1.7920 -0.9818 0.8391
H 0.5222 -2.8352 2.2485
S -0.8236 2.1450 0.4345
H -2.3024 2.9257 -1.2406
C -0.1005 1.2893 -1.0259